## Electron affinities of radicals, calculated (isolated molecules, 298.15 K, ±0.6 kcal/mol)

radical: anion | electron affinity (kcal/mol)
CC(C)c1cccc(C=C[CH]C(N)=O)c1: CC(C)c1cccc(C=C[CH-]C(N)=O)c1 | 41.9
CC(C)c1cccc(C=CCC([NH])=O)c1: CC(C)c1cccc(C=CCC([NH-])=O)c1 | 70.2